## Electron affinities of radicals (computed, gas phase, 298.15 K, machine-learned potential, ±2 kJ/mol)

radical	anion	electron affinity (kJ/mol)
C=C(C)C1NC(=O)C1C[NH]	C=C(C)C1NC(=O)C1C[NH-]	122.8
C=C(C)C1NC(=O)[C]1N	C=C(C)C1NC(=O)[C-]1N	127.3
C=CCC1NC(=O)[C]1N	C=CCC1NC(=O)[C-]1N	127.4
C=CCC1NC(=O)C1[NH]	C=CCC1NC(=O)C1[NH-]	139.7
C=CC1[C](C#N)NC1=O	C=CC1C(=O)N[C-]1C#N	172.9
C=CCC1[CH]C(=O)N1	C=CCC1[CH-]C(=O)N1	177.3
C=CC1[CH]C(=O)N1	C=CC1[CH-]C(=O)N1	183.5
C=C[C]1C(=O)NC1c1ccccc1	C=C[C-]1C(=O)NC1c1ccccc1	185.6
C=C(C)C1NC(=O)[C]1CN	C=C(C)C1NC(=O)[C-]1CN	186.5
C=CC[C]1C(=O)NC1SC	C=CC[C-]1C(=O)NC1SC	198.8
C=C(C)C1NC(=O)[C]1CCO	C=C(C)C1NC(=O)[C-]1CCO	199.9
C=CCC1NC(=O)[C]1C1CO1	C=CCC1NC(=O)[C-]1C1CO1	206.7
C=CC1NC(=O)[C]1C1CO1	C=CC1NC(=O)[C-]1C1CO1	208.9
C=C(C)C1[C](S(C)(=O)=O)NC1=O	C=C(C)C1C(=O)N[C-]1S(C)(=O)=O	221.4
C=C(C)C1NC(=O)C1CC[O]	C=C(C)C1NC(=O)C1CC[O-]	227.6
C=C[C]1C(=O)NC1C#N	C=C[C-]1C(=O)NC1C#N	231.5
C=C(C)[C]1C(=O)NC1S(C)(=O)=O	C=C(C)[C-]1C(=O)NC1S(C)(=O)=O	239.7
C=CCC1CC(=O)[N]1	C=CCC1CC(=O)[N-]1	277.5
[CH2]S(=O)(=O)C1NC(=O)C1C(=C)C	C=C(C)C1C(=O)NC1S([CH2-])(=O)=O	277.6
C=CC1CC(=O)[N]1	C=CC1CC(=O)[N-]1	280.9
C=C(C)C1[N]C(=O)C1CN	C=C(C)C1[N-]C(=O)C1CN	290.4
C=CCC1[N]C(=O)C1C1CO1	C=CCC1[N-]C(=O)C1C1CO1	296.2
C=CC1[N]C(=O)C1C1CO1	C=CC1[N-]C(=O)C1C1CO1	296.7
C=CCC1C(=O)[N]C1SC	C=CCC1C(=O)[N-]C1SC	305.4
C=C(C)C1[N]C(=O)C1CCO	C=C(C)C1[N-]C(=O)C1CCO	324.8
C=CC1C(=O)[N]C1C#N	C=CC1C(=O)[N-]C1C#N	352.2
C=C(C)C1C(=O)[N]C1S(C)(=O)=O	C=C(C)C1C(=O)[N-]C1S(C)(=O)=O	353.9